Relaxed molecules, calculated positions (Å). Atoms in no particular order

atom x y z
H1 -0.184 -0.787 3.649
H2 1.357 0.743 2.520
H3 0.370 3.259 0.451
C4 0.472 0.514 0.572
C5 -3.367 -3.054 -1.764
C6 -0.542 -0.129 -0.133
C7 1.371 2.842 0.556
C8 0.580 0.260 1.944
O9 -2.455 -1.591 -0.176
H10 2.078 3.525 0.082
H11 1.610 2.796 1.617
H12 1.895 2.309 -2.030
H13 2.959 -0.076 -0.406
O14 -1.006 -2.896 -1.317
C15 -0.290 -0.608 2.588
C16 -1.403 -0.997 0.524
C17 -2.129 -2.541 -1.095
H18 -0.677 0.023 -1.193
H19 0.174 2.037 -1.768
H20 1.247 0.673 -2.123
H21 -3.849 -2.239 -2.300
H22 3.153 0.815 1.104
H23 -1.988 -1.932 2.353
C24 1.168 1.623 -1.594
H25 -3.102 -3.848 -2.452
C26 1.456 1.462 -0.104
H27 -4.068 -3.415 -1.015
H28 3.594 1.575 -0.426
C29 2.876 0.908 0.055
C30 -1.298 -1.253 1.877

Bonds of each atom but hydrogen, with their lengths:
C4: C6 1.392, C8 1.399, C26 1.524
C5: C17 1.498, H21 1.088, H25 1.084, H27 1.088
C6: C4 1.392, C16 1.388, H18 1.079
C7: H3 1.089, H10 1.091, H11 1.089, C26 1.532
C8: H2 1.081, C4 1.399, C15 1.387
O9: C16 1.396, C17 1.361
O14: C17 1.199
C15: H1 1.081, C8 1.387, C30 1.392
C16: C6 1.388, O9 1.396, C30 1.381
C17: C5 1.498, O9 1.361, O14 1.199
C24: H12 1.091, H19 1.091, H20 1.090, C26 1.526
C26: C4 1.524, C7 1.532, C24 1.526, C29 1.533
C29: H13 1.090, H22 1.089, C26 1.533, H28 1.092
C30: C15 1.392, C16 1.381, H23 1.079

Double bond: O14=C17
Aromatic bonds: C4:C6, C4:C8, C6:C16, C8:C15, C15:C30, C16:C30

SMILES: CC(=O)Oc1cccc(C(C)(C)C)c1

Atoms in the order of the SMILES: C5, C17, O14, O9, C16, C30, C15, C8, C4, C26, C24, C29, C7, C6

---

atom x y z
Cl1 -1.082 1.970 -0.237
C2 0.401 -0.494 -0.339
H3 -0.071 -1.480 -0.312
H4 -0.727 0.331 1.624
H5 0.565 -0.204 -1.373
B6 -0.455 0.504 0.482
H7 1.368 -0.626 0.154

Bonds of each atom but hydrogen, with their lengths:
Cl1: B6 1.749
C2: H3 1.093, H5 1.086, B6 1.550, H7 1.093
B6: Cl1 1.749, C2 1.550, H4 1.187

SMILES: CBCl

Atoms in the order of the SMILES: C2, B6, Cl1

---

atom x y z
C1 -0.925 2.183 -2.329
H2 -1.503 1.930 -3.220
H3 2.401 -2.391 1.807
H4 -1.456 2.985 -1.813
H5 -0.490 0.100 -2.009
H6 -1.980 -0.275 0.981
H7 2.266 -0.330 0.473
C8 -1.017 -0.741 1.141
C9 1.359 -0.768 0.869
H10 1.084 1.332 -0.558
H11 0.995 3.090 -1.898
H12 1.233 -3.889 3.298
N13 0.347 -3.712 2.854
C14 0.285 -2.512 2.147
H15 0.295 3.568 -3.447
C16 0.079 1.071 -0.236
C17 -0.947 -1.900 1.896
C18 1.439 -1.931 1.625
H19 -1.851 -2.339 2.297
H20 -1.855 0.704 -1.086
H21 -0.418 -3.860 3.490
Br22 -0.456 2.626 0.875
C23 -0.852 0.954 -1.431
C24 0.135 -0.159 0.610
C25 0.416 2.746 -2.750
Cl26 1.421 1.520 -3.587

Bonds of each atom but hydrogen, with their lengths:
C1: H2 1.092, H4 1.092, C23 1.524, C25 1.514
C8: H6 1.082, C17 1.385, C24 1.396
C9: H7 1.082, C18 1.389, C24 1.391
N13: H12 1.007, C14 1.394, H21 1.006
C14: N13 1.394, C17 1.398, C18 1.393
C16: H10 1.087, Br22 1.985, C23 1.519, C24 1.494
C17: C8 1.385, C14 1.398, H19 1.082
C18: H3 1.082, C9 1.389, C14 1.393
Br22: C16 1.985
C23: C1 1.524, H5 1.093, C16 1.519, H20 1.090
C24: C8 1.396, C9 1.391, C16 1.494
C25: C1 1.514, H11 1.086, H15 1.084, Cl26 1.793
Cl26: C25 1.793

Aromatic bonds: C8:C17, C8:C24, C9:C18, C9:C24, C14:C17, C14:C18

SMILES: Nc1ccc([C@H](Br)CCCCl)cc1

Atoms in the order of the SMILES: N13, C14, C17, C8, C24, C16, Br22, C23, C1, C25, Cl26, C9, C18

---

atom x y z
N1 -0.664 0.560 -1.869
C2 -1.286 1.169 -0.674
H3 -3.018 0.169 0.103
H4 1.205 -2.851 0.687
Cl5 -1.906 1.081 1.954
C6 -1.966 0.302 0.336
H7 -1.806 2.094 -0.889
H8 2.588 -1.761 0.440
H9 1.501 -1.517 1.826
H10 0.631 2.105 -1.146
C11 1.550 -1.825 0.779
O12 0.709 -1.025 -0.023
C13 0.182 1.171 -0.835
C14 1.114 0.327 -0.004
H15 -1.475 -0.658 0.434
H16 -0.623 -0.447 -1.732
H17 1.136 0.701 1.027
H18 2.128 0.407 -0.413

Bonds of each atom but hydrogen, with their lengths:
N1: C2 1.478, C13 1.469, H16 1.017
C2: N1 1.478, C6 1.495, H7 1.083, C13 1.477
Cl5: C6 1.797
C6: C2 1.495, H3 1.086, Cl5 1.797, H15 1.083
C11: H4 1.086, H8 1.094, H9 1.092, O12 1.411
O12: C11 1.411, C14 1.411
C13: N1 1.469, C2 1.477, H10 1.082, C14 1.507
C14: O12 1.411, C13 1.507, H17 1.097, H18 1.096

SMILES: COC[C@H]1N[C@H]1CCl

Atoms in the order of the SMILES: C11, O12, C14, C13, N1, C2, C6, Cl5